# Computed conformers (gas phase, atoms numbered as in the SMILES, hydrogens last, from a machine-learned potential, ±0.1 kcal/mol)

## CN([C@@H]1CCC[C@@H]2CCC[C@H]2CC1)[C@@]1(C)CC[C@@]1(F)CC(N)=O

conformer: shape | ΔE (kcal/mol)
- 1: C1-N2-C3-C4 46°; C1-N2-C14-C15 -77°; C17-C18-C20-C21 -57°; C18-C20-C21-N22 -60°; C20-C21-N22-H55 173° | 0.00
- 2: C1-N2-C3-C4 -167°; C1-N2-C14-C15 61°; C17-C18-C20-C21 41°; C18-C20-C21-N22 90°; C20-C21-N22-H55 -26°; hydrogen bond N22-H···N2 2.07 Å | 0.86
- 3: C1-N2-C3-C4 43°; C1-N2-C14-C15 -75°; C17-C18-C20-C21 -56°; C18-C20-C21-N22 -61°; C20-C21-N22-H55 173° | 2.30
- 4: C1-N2-C3-C4 77°; C1-N2-C14-C15 49°; C17-C18-C20-C21 55°; C18-C20-C21-N22 142°; C20-C21-N22-H55 -176° | 4.65
- 5: C1-N2-C3-C4 42°; C1-N2-C14-C15 -74°; C17-C18-C20-C21 -57°; C18-C20-C21-N22 -61°; C20-C21-N22-H55 14° | 4.77

## CN([C@@H]1CCC[C@@H]2CCCC[C@@H]21)[C@H]1N[C@H](Cl)CCC[C@H]1O

- 1: C1-N2-C3-C4 32°; C1-N2-C13-N14 28°; C19-C20-O21-H52 153°; N2 on C3 equatorial; C8 on C7 equatorial; C11 on C12 axial; C6 on C7 axial; C3 on C12 equatorial; hydrogen bond O21-H···N2 1.97 Å | 0.00
- 2: C1-N2-C3-C4 27°; C1-N2-C13-N14 -69°; C19-C20-O21-H52 -159°; N2 on C3 equatorial; C8 on C7 equatorial; C11 on C12 axial; C6 on C7 axial; C3 on C12 equatorial | 3.02
- 3: C1-N2-C3-C4 -140°; C1-N2-C13-N14 180°; C19-C20-O21-H52 149°; N2 on C3 equatorial; C8 on C7 equatorial; C11 on C12 axial; C6 on C7 axial; C3 on C12 equatorial; hydrogen bond O21-H···N2 2.08 Å | 3.49
- 4: C1-N2-C3-C4 26°; C1-N2-C13-N14 33°; C19-C20-O21-H52 179°; N2 on C3 equatorial; C8 on C7 equatorial; C11 on C12 axial; C6 on C7 axial; C3 on C12 equatorial | 5.29
- 5: C1-N2-C3-C4 -145°; C1-N2-C13-N14 37°; C19-C20-O21-H52 153°; N2 on C3 equatorial; C8 on C7 equatorial; C11 on C12 axial; C6 on C7 axial; C3 on C12 equatorial; hydrogen bond O21-H···N2 2.05 Å | 6.03

## CN(C1CCCCC1)[C@@]1(N)NCC[C@@H]1CO

- 1: C1-N2-C3-C4 -72°; C1-N2-C9-N10 -50°; N2-C9-N10-H31 -55°; C13-C14-C15-O16 68°; C14-C15-O16-H41 -62°; N2 on C3 equatorial | 0.00
- 2: C1-N2-C3-C4 -71°; C1-N2-C9-N10 -55°; N2-C9-N10-H31 69°; C13-C14-C15-O16 70°; C14-C15-O16-H41 -61°; N2 on C3 equatorial | 0.63
- 3: C1-N2-C3-C4 48°; C1-N2-C9-N10 171°; N2-C9-N10-H31 133°; C13-C14-C15-O16 -50°; C14-C15-O16-H41 -172°; N2 on C3 equatorial; hydrogen bond N10-H···O16 2.06 Å | 1.44
- 4: C1-N2-C3-C4 38°; C1-N2-C9-N10 39°; N2-C9-N10-H31 56°; C13-C14-C15-O16 162°; C14-C15-O16-H41 167°; N2 on C3 equatorial | 1.48
- 5: C1-N2-C3-C4 -82°; C1-N2-C9-N10 166°; N2-C9-N10-H31 165°; C13-C14-C15-O16 65°; C14-C15-O16-H41 64°; N2 on C3 equatorial | 2.53

## CN(C1CCCCC1)[C@@H]1C[C@@H]1NCc1c[nH]nn1

- 1: C1-N2-C3-C4 55°; C1-N2-C9-C10 156°; C10-C11-N12-C13 70°; C11-N12-C13-C14 76°; N12-C13-C14-C15 25°; N2 on C3 equatorial; hydrogen bond N12-H···N2 2.27 Å | 0.00
- 2: C1-N2-C3-C4 -174°; C1-N2-C9-C10 -67°; C10-C11-N12-C13 68°; C11-N12-C13-C14 75°; N12-C13-C14-C15 26°; N2 on C3 equatorial | 0.74
- 3: C1-N2-C3-C4 -64°; C1-N2-C9-C10 148°; C10-C11-N12-C13 81°; C11-N12-C13-C14 -63°; N12-C13-C14-C15 110°; N2 on C3 equatorial | 1.46
- 4: C1-N2-C3-C4 -161°; C1-N2-C9-C10 152°; C10-C11-N12-C13 80°; C11-N12-C13-C14 -61°; N12-C13-C14-C15 -80°; N2 on C3 equatorial | 2.03
- 5: C1-N2-C3-C4 -160°; C1-N2-C9-C10 -71°; C10-C11-N12-C13 70°; C11-N12-C13-C14 -174°; N12-C13-C14-C15 48°; N2 on C3 equatorial; hydrogen bond N12-H···N2 2.29 Å | 2.73

## CN(C1CCCCC1)[C@@H]1C[C@H]1NCc1c[nH]nn1

- 1: C1-N2-C3-C4 -72°; C1-N2-C9-C10 -76°; C10-C11-N12-C13 163°; C11-N12-C13-C14 -88°; N12-C13-C14-C15 -31°; N2 on C3 equatorial | 0.00
- 2: C1-N2-C3-C4 -62°; C1-N2-C9-C10 142°; C10-C11-N12-C13 157°; C11-N12-C13-C14 -178°; N12-C13-C14-C15 27°; N2 on C3 equatorial | 2.03
- 3: C1-N2-C3-C4 -164°; C1-N2-C9-C10 145°; C10-C11-N12-C13 167°; C11-N12-C13-C14 -68°; N12-C13-C14-C15 131°; N2 on C3 equatorial | 3.49
- 4: C1-N2-C3-C4 -52°; C1-N2-C9-C10 143°; C10-C11-N12-C13 -94°; C11-N12-C13-C14 75°; N12-C13-C14-C15 54°; N2 on C3 axial | 3.60
- 5: C1-N2-C3-C4 -53°; C1-N2-C9-C10 142°; C10-C11-N12-C13 -93°; C11-N12-C13-C14 79°; N12-C13-C14-C15 45°; N2 on C3 axial | 3.60

## CN(C1CCCCC1)[C@@H]1C[C@@H]2CSCC[C@@H]2N1

- 1: C1-N2-C3-C4 67°; C1-N2-C9-C10 -76°; N2 on C3 equatorial; C10 on C11 equatorial; N17 on C16 axial | 0.00
- 2: C1-N2-C3-C4 -77°; C1-N2-C9-C10 51° | 0.34
- 3: C1-N2-C3-C4 -178°; C1-N2-C9-C10 63°; N2 on C3 equatorial; C10 on C11 equatorial; N17 on C16 axial | 1.05
- 4: C1-N2-C3-C4 -73°; C1-N2-C9-C10 66°; N2 on C3 equatorial; C10 on C11 equatorial; N17 on C16 axial | 2.35
- 5: C1-N2-C3-C4 61°; C1-N2-C9-C10 61°; N2 on C3 equatorial; C10 on C11 equatorial; N17 on C16 axial | 2.81